Bonds broken and formed (calculated, isolated molecules, 298.15 K, bond dissociation enthalpies in kJ/mol, from a machine-learned potential, ±1.9 kJ/mol)

C=CCOCCl + chloromethane (CCl) → methane (C) + ClC=CCOCCl; broken H-C in C=CCOCCl 467, C-Cl in chloromethane (CCl) 350; formed H-C in methane (C) 438, C-Cl in ClC=CCOCCl 397; ΔH 817 - 835 = -18 kJ/mol

C=CCOCF + hydrogen chloride (Cl) → C=CC(Cl)OCF + hydrogen ([H][H]); broken C-H in C=CCOCF 344, Cl-H in hydrogen chloride (Cl) 431; formed C-Cl in C=CC(Cl)OCF 290, H-H in hydrogen ([H][H]) 435; ΔH 775 - 725 = 50 kJ/mol